# Conformers, calculated (gas phase, atoms numbered as in the SMILES, hydrogens last, from a machine-learned potential, ±0.4 kJ/mol)

## C#Cc1nc(/C=N/c2c[nH]cc2C(F)F)c[nH]1

| conformer | shape | energy above the lowest (kJ/mol) |
| --- | --- | --- |
| 1 | N4-C5-C6-N7 -179°; C6-N7-C8-C9 33°; C11-C12-C13-F14 18° | 0.00 |
| 2 | N4-C5-C6-N7 -178°; C6-N7-C8-C9 29°; C11-C12-C13-F14 90° | 1.78 |
| 3 | N4-C5-C6-N7 -178°; C6-N7-C8-C9 -169°; C11-C12-C13-F14 117° | 5.51 |
| 4 | N4-C5-C6-N7 2°; C6-N7-C8-C9 35°; C11-C12-C13-F14 22° | 14.57 |

## C#Cc1nc(/C=N\c2c[nH]cc2C(F)F)c[nH]1

| conformer | shape | energy above the lowest (kJ/mol) |
| --- | --- | --- |
| 1 | N4-C5-C6-N7 175°; C6-N7-C8-C9 -91°; C11-C12-C13-F14 103° | 0.00 |
| 2 | N4-C5-C6-N7 173°; C6-N7-C8-C9 -88°; C11-C12-C13-F14 106° | 0.09 |

## O=S(=O)(c1ccc2c(c1)CCCCC2)c1ccc[nH]1

| conformer | shape | energy above the lowest (kJ/mol) |
| --- | --- | --- |
| 1 | O1-S2-C4-C5 -156°; O1-S2-C15-C16 -36° | 0.00 |
| 2 | O1-S2-C4-C5 149°; O1-S2-C15-C16 30° | 0.09 |
| 3 | O1-S2-C4-C5 156°; O1-S2-C15-C16 -167° | 0.12 |
| 4 | O1-S2-C4-C5 17°; O1-S2-C15-C16 -37° | 0.31 |

## C=C[C@H]1CC[C@]23CCCC[C@@]2(N(C)c2ccnnc2)CC[C@H]3C1

| conformer | shape | energy above the lowest (kJ/mol) |
| --- | --- | --- |
| 1 | C1-C2-C3-C4 119°; C10-C11-N12-C13 -40°; C11-N12-C14-C15 -130°; C2 on C3 equatorial; C7 on C6 axial; C11 on C6 equatorial; C21 on C22 equatorial; C5 on C6 axial; C22 on C6 equatorial; N12 on C11 equatorial; C20 on C11 axial | 0.00 |
| 2 | C1-C2-C3-C4 -124°; C10-C11-N12-C13 -40°; C11-N12-C14-C15 -130°; C2 on C3 equatorial; C7 on C6 axial; C11 on C6 equatorial; C21 on C22 equatorial; C5 on C6 axial; C22 on C6 equatorial; N12 on C11 equatorial; C20 on C11 axial | 1.30 |
| 3 | C1-C2-C3-C4 -1°; C10-C11-N12-C13 -40°; C11-N12-C14-C15 -130°; C2 on C3 equatorial; C7 on C6 axial; C11 on C6 equatorial; C21 on C22 equatorial; C5 on C6 axial; C22 on C6 equatorial; N12 on C11 equatorial; C20 on C11 axial | 1.56 |
| 4 | C1-C2-C3-C4 -124°; C10-C11-N12-C13 -41°; C11-N12-C14-C15 51°; C2 on C3 equatorial; C7 on C6 axial; C11 on C6 equatorial; C21 on C22 equatorial; C5 on C6 axial; C22 on C6 equatorial; N12 on C11 equatorial; C20 on C11 axial | 2.78 |
| 5 | C1-C2-C3-C4 -1°; C10-C11-N12-C13 -41°; C11-N12-C14-C15 50°; C2 on C3 equatorial; C7 on C6 axial; C11 on C6 equatorial; C21 on C22 equatorial; C5 on C6 axial; C22 on C6 equatorial; N12 on C11 equatorial; C20 on C11 axial | 3.19 |

## C=C[C@H]1CC[C@@]23CCCC[C@]2(N(C)c2ccnnc2)CC[C@@H]3C1

| conformer | shape | energy above the lowest (kJ/mol) |
| --- | --- | --- |
| 1 | C1-C2-C3-C4 -136°; C10-C11-N12-C13 -127°; C11-N12-C14-C15 -154°; C2 on C3 axial; C7 on C6 axial; C11 on C6 equatorial; C21 on C22 equatorial; C5 on C6 axial; C22 on C6 equatorial; N12 on C11 equatorial; C20 on C11 axial | 0.00 |
| 2 | C1-C2-C3-C4 124°; C10-C11-N12-C13 -127°; C11-N12-C14-C15 -150°; C2 on C3 axial; C7 on C6 axial; C11 on C6 equatorial; C21 on C22 equatorial; C5 on C6 axial; C22 on C6 equatorial; N12 on C11 equatorial; C20 on C11 axial | 0.41 |
| 3 | C1-C2-C3-C4 123°; C10-C11-N12-C13 -127°; C11-N12-C14-C15 32°; C2 on C3 axial; C7 on C6 axial; C11 on C6 equatorial; C21 on C22 equatorial; C5 on C6 axial; C22 on C6 equatorial; N12 on C11 equatorial; C20 on C11 axial | 1.67 |
| 4 | C1-C2-C3-C4 123°; C10-C11-N12-C13 41°; C11-N12-C14-C15 -51°; C2 on C3 axial; C7 on C6 axial; C11 on C6 equatorial; C21 on C22 equatorial; C5 on C6 axial; C22 on C6 equatorial; N12 on C11 equatorial; C20 on C11 axial | 3.36 |
| 5 | C1-C2-C3-C4 122°; C10-C11-N12-C13 -91°; C11-N12-C14-C15 -12°; C2 on C3 axial; C7 on C6 axial; C11 on C6 equatorial; C21 on C22 equatorial; C5 on C6 axial; C22 on C6 equatorial; N12 on C11 equatorial; C20 on C11 axial | 18.80 |

## O=C(O)c1ncccc1C(F)(F)F

| conformer | shape | energy above the lowest (kJ/mol) |
| --- | --- | --- |
| 1 | O1-C2-O3-H14 180°; O1-C2-C4-N5 -179°; C8-C9-C10-F11 -118°; hydrogen bond O3-H···N5 1.91 Å | 0.00 |
| 2 | O1-C2-O3-H14 1°; O1-C2-C4-N5 -127°; C8-C9-C10-F11 -19° | 11.33 |
| 3 | O1-C2-O3-H14 2°; O1-C2-C4-N5 59°; C8-C9-C10-F11 -142° | 13.51 |